**Calculated vibrations of CC(C)/C=C/C(=O)OCC1CC1, C10H16O2 (isolated molecules, harmonic)**

Harmonic vibrations (cm^-1): 28, 38, 67, 77, 104, 124, 157, 226, 242, 252, 260, 302, 356, 365, 407, 411, 480, 564, 718, 736, 783, 815, 852, 859, 882, 919, 935, 949, 956, 967, 977, 1014, 1036, 1042, 1061, 1085, 1134, 1138, 1161, 1197, 1205, 1217, 1226, 1235, 1294, 1319, 1327, 1348, 1376, 1395, 1401, 1420, 1443, 1477, 1495, 1497, 1497, 1509, 1518, 1521, 1711, 1774, 3032, 3034, 3041, 3075, 3107, 3112, 3120, 3122, 3132, 3142, 3146, 3155, 3174, 3194, 3235, 3251
Zero-point energy: 152.9 kcal/mol
Entropy at 298.15 K (vibrations below 60 cm^-1 counted as 60): 484.7 J/(mol K)
Rotational constants (GHz): 2.605, 0.326, 0.313